**Enthalpies of isomers, calculated (gas phase, 298.15 K)**

C8H9NO3 (±0.2 kcal/mol)

isomer: enthalpy above the lowest of these (kcal/mol)
CC#C/C=N/OC(=O)CC(C)=O: 0.0
CC#C/C=N\OC(=O)CC(C)=O: 0.1

C8H11F3O3 (±0.2 kcal/mol)

COC(=O)[C@@H]1CCC[C@H]1OC(F)(F)F: 0.0
COC(=O)[C@@H]1CCC[C@@H]1OC(F)(F)F: 0.7

C8H7FN2O2 (±0.6 kcal/mol)

O=[N+]([O-])c1ccc(N2C[C@@H]2F)cc1: 0.0
O=[N+]([O-])c1ccc([C@@H]2C[N@@]2F)cc1: 38.1

C11H20ClN3OS (±0.3 kcal/mol)

Cl[C@@H]1SCC[C@@H]1O[C@H]1CN[C@@H]2CNCCN[C@H]12: 0.0
Cl[C@@H]1SCC[C@@H]1O[C@@H]1CN[C@H]2CNCCN[C@H]21: 0.0
Cl[C@@H]1SCC[C@@H]1O[C@@H]1CN[C@@H]2CNCCN[C@@H]21: 0.7
Cl[C@@H]1SCC[C@@H]1O[C@H]1CN[C@@H]2CNCCN[C@@H]12: 3.0

C11H23F2N3O2 (±0.3 kcal/mol)

CC(C)[C@@H](CC(F)F)O[C@]1(CN)CCN[C@@H]1NO: 0.0
CC(C)[C@@H](CC(F)F)O[C@@]1(CN)CCN[C@@H]1NO: 1.1
CC(C)[C@@H](CC(F)F)O[C@]1(CN)CCN[C@H]1NO: 1.5
CC(C)[C@@H](CC(F)F)O[C@@]1(CN)CCN[C@H]1NO: 2.0

C10H20N2S (±0.2 kcal/mol)

CS[C@@H]1CN[C@H]2CCC[C@]21N(C)C: 0.0
CS[C@@H]1CN[C@@H]2CCC[C@@]21N(C)C: 0.6
CS[C@@H]1CN[C@H]2CCC[C@@]21N(C)C: 13.6
CS[C@@H]1CN[C@@H]2CCC[C@]21N(C)C: 16.8

C9H14O2S (±0.2 kcal/mol)

COC(=O)[C@@H]1C[C@@H]2CCS[C@@H]2C1: 0.0
COC(=O)[C@@H]1C[C@H]2CCS[C@H]2C1: 0.6
COC(=O)[C@@H]1C[C@H]2CCS[C@@H]2C1: 8.1
COC(=O)[C@@H]1C[C@@H]2CCS[C@H]2C1: 8.3

C7H12O2S (±0.2 kcal/mol)

CC/C=C/C=C/S(C)(=O)=O: 0.0
CC/C=C\C=C\S(C)(=O)=O: 1.3
CC/C=C/C=C\S(C)(=O)=O: 2.1
CC/C=C\C=C/S(C)(=O)=O: 4.2